**Computed conformers of CC(=O)[C@@H]1CN[C@H]2CCC[C@@H]21 (isolated molecules, atoms numbered as in the SMILES, hydrogens last, from a machine-learned potential, ±0.4 kJ/mol)**

conformer	shape	ΔE (kJ/mol)
1	C1-C2-C4-C5 -157°	0.0
2	C1-C2-C4-C5 -156°	3.2